**Electron affinities of radicals, computed (isolated molecules, 298.15 K, ±0.02 eV)**

| radical | anion | electron affinity (eV) |
| --- | --- | --- |
| c1nc2c(s1)[N]CC2 | c1nc2c(s1)[N-]CC2 | 1.383 |
| [CH2]S(=O)C=CC=CC=O | [CH2-]S(=O)C=CC=CC=O | 2.374 |
| [C]#CCCSSC | [C-]#CCCSSC | 3.146 |